Conformers of CC(=O)CC(=O)CCC(=O)[Si](C)(C)C, calculated (isolated molecules, atoms numbered as in the SMILES, hydrogens last, from a machine-learned potential, ±0.4 kJ/mol)

| conformer | shape | energy above the lowest (kJ/mol) |
| --- | --- | --- |
| 1 | C1-C2-C4-C5 75°; C2-C4-C5-O6 -4°; C4-C5-C7-C8 145°; C5-C7-C8-C9 -62°; C7-C8-C9-O10 0° | 0.0 |
| 2 | C1-C2-C4-C5 -89°; C2-C4-C5-O6 86°; C4-C5-C7-C8 178°; C5-C7-C8-C9 69°; C7-C8-C9-O10 24° | 0.4 |
| 3 | C1-C2-C4-C5 61°; C2-C4-C5-O6 12°; C4-C5-C7-C8 140°; C5-C7-C8-C9 -61°; C7-C8-C9-O10 3° | 0.8 |
| 4 | C1-C2-C4-C5 175°; C2-C4-C5-O6 -116°; C4-C5-C7-C8 138°; C5-C7-C8-C9 -64°; C7-C8-C9-O10 1° | 1.1 |
| 5 | C1-C2-C4-C5 66°; C2-C4-C5-O6 8°; C4-C5-C7-C8 -162°; C5-C7-C8-C9 65°; C7-C8-C9-O10 17° | 5.2 |